# Torsional profiles (computed, isolated molecules, the rest relaxed at each angle, atoms numbered as in the SMILES, hydrogens last, ±0.4 kJ/mol)

## Cc1ccc(/C=[N+](/C)[O-])cc1

C4-C5-C6-N7 angle (degrees)	relative energy (kJ/mol)
-165	0.2
-150	5.0
-135	12.1
-120	19.8
-105	25.6
-90	27.7
-75	25.4
-60	19.1
-45	11.2
-30	4.4
-15	0.0
0	5.3
15	0.0
30	4.4
45	11.2
60	19.1
75	25.4
90	27.7
105	25.6
120	19.8
135	12.1
150	5.0
165	0.2
180	5.4

## CC(=O)C[C@@H]1C=CCCC1

C1-C2-C4-C5 angle (degrees)	relative energy (kJ/mol)
-165	2.7
-150	6.1
-135	9.5
-120	10.5
-105	8.8
-90	7.0
-75	6.2
-60	5.4
-45	6.1
-30	8.9
-15	12.7
0	15.8
15	15.6
30	14.3
45	13.0
60	12.3
75	11.0
90	6.1
105	3.2
120	2.7
135	2.2
150	0.9
165	0.0
180	0.7

## C[C@@H](N=O)C1CC1

C1-C2-N3-O4 angle (degrees)	relative energy (kJ/mol)
-165	5.9
-150	2.2
-135	0.3
-120	0.0
-105	0.7
-90	2.2
-75	4.3
-60	6.6
-45	7.5
-30	6.5
-15	4.4
0	2.9
15	3.0
30	4.4
45	5.7
60	6.2
75	5.9
90	4.6
105	3.5
120	3.4
135	4.9
150	7.8
165	10.5
180	9.8

## CC(=O)Nc1c[nH]c2ccccc12

C2-N4-C5-C6 angle (degrees)	relative energy (kJ/mol)
-165	20.2
-150	16.3
-135	14.3
-120	14.4
-105	15.0
-90	15.0
-75	14.0
-60	11.8
-45	8.0
-30	3.8
-15	1.0
0	0.0
15	1.0
30	3.8
45	8.0
60	11.8
75	14.0
90	15.0
105	15.0
120	14.4
135	14.3
150	16.3
165	20.2
180	23.1

## BrCCc1ccccc1

C2-C3-C4-C5 angle (degrees)	relative energy (kJ/mol)
-165	7.4
-150	6.8
-135	4.8
-120	2.3
-105	0.6
-90	0.0
-75	0.5
-60	2.2
-45	5.0
-30	6.9
-15	7.5
0	7.5
15	7.5
30	6.9
45	5.0
60	2.2
75	0.5
90	0.0
105	0.6
120	2.3
135	4.8
150	6.8
165	7.4
180	7.5